Computed bond lengths and angles (isolated molecules, atoms numbered as in the SMILES, hydrogens last)

O=C(O)C[C@@H]1N[C@H]1S

bond: length (Å)
- O1=C2: 1.202
- C2-O3: 1.348
- C2-C4: 1.505
- C4-C5: 1.498
- C5-N6: 1.467
- N6-C7: 1.466
- C7-S8: 1.778
- C7-C5: 1.478

angle: value (degrees)
- O1-C2-O3: 122.9
- O1-C2-C4: 125.6
- O3-C2-C4: 111.5
- C2-C4-C5: 111.3
- C4-C5-N6: 115.5
- C4-C5-C7: 120.9
- N6-C5-C7: 59.7
- C5-N6-C7: 60.5
- N6-C7-S8: 120.7
- N6-C7-C5: 59.8
- S8-C7-C5: 116.4

CCC1CCN(C=O)CC1

bond: length (Å)
- C1-C2: 1.523
- C2-C3: 1.525
- C3-C4: 1.528
- C4-C5: 1.523
- C5-N6: 1.450
- N6-C7: 1.353
- C7=O8: 1.216
- N6-C9: 1.447
- C9-C10: 1.522
- C10-C3: 1.528

angle: value (degrees)
- C1-C2-C3: 114.1
- C2-C3-C4: 112.6
- C2-C3-C10: 110.7
- C4-C3-C10: 109.4
- C3-C4-C5: 111.5
- C4-C5-N6: 110.4
- C5-N6-C7: 121.2
- C5-N6-C9: 116.3
- C7-N6-C9: 122.4
- N6-C7-O8: 125.6
- N6-C9-C10: 110.5
- C9-C10-C3: 111.5

COC(O)(Cc1ccc([N+](=O)[O-])cc1)OC

bond: length (Å)
- C1-O2: 1.418
- O2-C3: 1.404
- C3-O4: 1.391
- C3-C5: 1.528
- C5-C6: 1.502
- C6:C7: 1.397
- C7:C8: 1.387
- C8:C9: 1.387
- C9-N10: 1.467
- N10=O11: 1.222
- N10-O12: 1.223
- C9:C13: 1.385
- C13:C14: 1.389
- C3-O15: 1.391
- O15-C16: 1.422
- C14:C6: 1.395

angle: value (degrees)
- C1-O2-C3: 115.5
- O2-C3-O4: 104.5
- O2-C3-C5: 114.0
- O2-C3-O15: 111.8
- O4-C3-C5: 109.6
- O4-C3-O15: 111.9
- C5-C3-O15: 105.2
- C3-C5-C6: 113.4
- C5-C6-C7: 120.6
- C5-C6-C14: 120.6
- C7-C6-C14: 118.8
- C6-C7-C8: 120.9
- C7-C8-C9: 118.6
- C8-C9-N10: 118.9

CS(=O)(=O)C[C@@H](N)C[N+](=O)[O-]

bond: length (Å)
- C1-S2: 1.763
- S2=O3: 1.438
- S2=O4: 1.433
- S2-C5: 1.780
- C5-C6: 1.525
- C6-N7: 1.457
- C6-C8: 1.528
- C8-N9: 1.489
- N9=O10: 1.220
- N9-O11: 1.225

angle: value (degrees)
- C1-S2-O3: 108.0
- C1-S2-O4: 108.6
- C1-S2-C5: 103.2
- O3-S2-O4: 119.6
- O3-S2-C5: 108.2
- O4-S2-C5: 108.1
- S2-C5-C6: 110.5
- C5-C6-N7: 109.5
- C5-C6-C8: 110.3
- N7-C6-C8: 106.0
- C6-C8-N9: 110.2
- C8-N9-O10: 117.3
- C8-N9-O11: 117.4
- O10-N9-O11: 125.3